**Conformers (computed, isolated molecules, atoms numbered as in the SMILES, hydrogens last, ±0.1 kcal/mol)**

**C[C@H](Br)CCC#N**

| conformer | shape | relative energy (kcal/mol) |
| --- | --- | --- |
| 1 | C1-C2-C4-C5 -175°; C2-C4-C5-C6 60° | 0.00 |
| 2 | C1-C2-C4-C5 -176°; C2-C4-C5-C6 177° | 0.69 |
| 3 | C1-C2-C4-C5 -61°; C2-C4-C5-C6 -56° | 1.37 |
| 4 | C1-C2-C4-C5 58°; C2-C4-C5-C6 179° | 1.44 |
| 5 | C1-C2-C4-C5 57°; C2-C4-C5-C6 -80° | 1.63 |

**C[C@H](Br)CCC(C)(C)C**

| conformer | shape | relative energy (kcal/mol) |
| --- | --- | --- |
| 1 | C1-C2-C4-C5 -172°; C2-C4-C5-C6 179°; C4-C5-C6-C7 -178° | 0.00 |
| 2 | C1-C2-C4-C5 -64°; C2-C4-C5-C6 -175°; C4-C5-C6-C7 -178° | 0.53 |
| 3 | C1-C2-C4-C5 54°; C2-C4-C5-C6 171°; C4-C5-C6-C7 57° | 0.67 |
| 4 | C1-C2-C4-C5 -172°; C2-C4-C5-C6 95°; C4-C5-C6-C7 67° | 1.72 |